# Computed conformers (gas phase, atoms numbered as in the SMILES, hydrogens last, ±0.1 kcal/mol)

## C#CCC[C@](O)(C#N)Cc1ccccc1

{"conformer": "1", "shape": "C2-C3-C4-C5 -180°; C3-C4-C5-O6 58°; C4-C5-O6-H21 173°; C4-C5-C9-C10 -175°; C5-C9-C10-C11 -88°", "relative_energy_kcal_per_mol": 0.00}
{"conformer": "2", "shape": "C2-C3-C4-C5 -60°; C3-C4-C5-O6 72°; C4-C5-O6-H21 -49°; C4-C5-C9-C10 60°; C5-C9-C10-C11 -99°", "relative_energy_kcal_per_mol": 0.29}
{"conformer": "3", "shape": "C2-C3-C4-C5 -86°; C3-C4-C5-O6 -61°; C4-C5-O6-H21 173°; C4-C5-C9-C10 -176°; C5-C9-C10-C11 -87°", "relative_energy_kcal_per_mol": 1.35}
{"conformer": "4", "shape": "C2-C3-C4-C5 176°; C3-C4-C5-O6 -57°; C4-C5-O6-H21 175°; C4-C5-C9-C10 -176°; C5-C9-C10-C11 -87°", "relative_energy_kcal_per_mol": 1.44}
{"conformer": "5", "shape": "C2-C3-C4-C5 180°; C3-C4-C5-O6 58°; C4-C5-O6-H21 -178°; C4-C5-C9-C10 58°; C5-C9-C10-C11 -97°", "relative_energy_kcal_per_mol": 1.73}

## CCCCc1cccc(C(C)=O)c1

{"conformer": "1", "shape": "C1-C2-C3-C4 180°; C2-C3-C4-C5 -180°; C3-C4-C5-C6 90°; C8-C9-C10-C11 0°", "relative_energy_kcal_per_mol": 0.00}
{"conformer": "2", "shape": "C1-C2-C3-C4 -178°; C2-C3-C4-C5 -64°; C3-C4-C5-C6 -74°; C8-C9-C10-C11 -2°", "relative_energy_kcal_per_mol": 0.01}
{"conformer": "3", "shape": "C1-C2-C3-C4 179°; C2-C3-C4-C5 64°; C3-C4-C5-C6 -105°; C8-C9-C10-C11 -2°", "relative_energy_kcal_per_mol": 0.03}
{"conformer": "4", "shape": "C1-C2-C3-C4 -179°; C2-C3-C4-C5 -64°; C3-C4-C5-C6 -75°; C8-C9-C10-C11 179°", "relative_energy_kcal_per_mol": 0.12}
{"conformer": "5", "shape": "C1-C2-C3-C4 -180°; C2-C3-C4-C5 180°; C3-C4-C5-C6 -90°; C8-C9-C10-C11 180°", "relative_energy_kcal_per_mol": 0.15}

## CC(=O)Nc1ccccc1C(C)C

{"conformer": "1", "shape": "C1-C2-N4-C5 -176°; C2-N4-C5-C6 -11°; C9-C10-C11-C12 -100°", "relative_energy_kcal_per_mol": 0.00}
{"conformer": "2", "shape": "C1-C2-N4-C5 170°; C2-N4-C5-C6 -114°; C9-C10-C11-C12 63°", "relative_energy_kcal_per_mol": 0.37}
{"conformer": "3", "shape": "C1-C2-N4-C5 4°; C2-N4-C5-C6 -63°; C9-C10-C11-C12 -22°", "relative_energy_kcal_per_mol": 1.19}
{"conformer": "4", "shape": "C1-C2-N4-C5 3°; C2-N4-C5-C6 -99°; C9-C10-C11-C12 -75°", "relative_energy_kcal_per_mol": 1.37}
{"conformer": "5", "shape": "C1-C2-N4-C5 -179°; C2-N4-C5-C6 -8°; C9-C10-C11-C12 116°", "relative_energy_kcal_per_mol": 1.72}

## C#Cc1cccc(C(=O)OC(F)(F)F)c1S

{"conformer": "1", "shape": "C6-C7-C8-O9 179°; C7-C8-O10-C11 180°; C8-O10-C11-F12 -62°; C7-C15-S16-H21 0°", "relative_energy_kcal_per_mol": 0.00}
{"conformer": "2", "shape": "C6-C7-C8-O9 17°; C7-C8-O10-C11 -178°; C8-O10-C11-F12 178°; C7-C15-S16-H21 172°", "relative_energy_kcal_per_mol": 1.24}

## FC(F)(F)OC/N=C/Cc1ccccc1

{"conformer": "1", "shape": "F1-C2-O5-C6 179°; C2-O5-C6-N7 178°; O5-C6-N7-C8 0°; N7-C8-C9-C10 -118°; C8-C9-C10-C11 -98°", "relative_energy_kcal_per_mol": 0.00}
{"conformer": "2", "shape": "F1-C2-O5-C6 62°; C2-O5-C6-N7 -172°; O5-C6-N7-C8 1°; N7-C8-C9-C10 -117°; C8-C9-C10-C11 -122°", "relative_energy_kcal_per_mol": 0.03}
{"conformer": "3", "shape": "F1-C2-O5-C6 59°; C2-O5-C6-N7 84°; O5-C6-N7-C8 -134°; N7-C8-C9-C10 -119°; C8-C9-C10-C11 60°", "relative_energy_kcal_per_mol": 1.36}
{"conformer": "4", "shape": "F1-C2-O5-C6 51°; C2-O5-C6-N7 77°; O5-C6-N7-C8 -134°; N7-C8-C9-C10 -118°; C8-C9-C10-C11 63°", "relative_energy_kcal_per_mol": 1.43}
{"conformer": "5", "shape": "F1-C2-O5-C6 44°; C2-O5-C6-N7 69°; O5-C6-N7-C8 -129°; N7-C8-C9-C10 -117°; C8-C9-C10-C11 68°", "relative_energy_kcal_per_mol": 1.51}

## O=C(O)[C@H]1CCS[C@]23CCC[C@@H]2CC[C@H]13

{"conformer": "1", "shape": "O1-C2-O3-H16 0°; O1-C2-C4-C5 -5°; C2 on C4 axial; C9 on C8 axial; C12 on C8 equatorial; C14 on C15 axial", "relative_energy_kcal_per_mol": 0.00}
{"conformer": "2", "shape": "O1-C2-O3-H16 0°; O1-C2-C4-C5 -130°; C2 on C4 axial; C9 on C8 axial; C12 on C8 equatorial; C14 on C15 axial", "relative_energy_kcal_per_mol": 0.37}
{"conformer": "3", "shape": "O1-C2-O3-H16 1°; O1-C2-C4-C5 -100°", "relative_energy_kcal_per_mol": 2.97}
{"conformer": "4", "shape": "O1-C2-O3-H16 -1°; O1-C2-C4-C5 -13°", "relative_energy_kcal_per_mol": 3.19}
{"conformer": "5", "shape": "O1-C2-O3-H16 0°; O1-C2-C4-C5 131°", "relative_energy_kcal_per_mol": 3.96}